Calculated oxime formation with NO by substituent (isolated molecules, 298.15 K, ±3 kJ/mol):

| substituent | molecule | product | reaction enthalpy (kJ/mol) |
| --- | --- | --- | --- |
| carbamoyl | NC(=O)CC(=O)CC(F)(F)F | NC(=O)CC(CC(F)(F)F)=NO + O | -56 |
| benzyl | O=C(CCc1ccccc1)CC(F)(F)F | ON=C(CCc1ccccc1)CC(F)(F)F + O | -54 |
| methoxy | COCC(=O)CC(F)(F)F | COCC(CC(F)(F)F)=NO + O | -54 |
| phenyl | O=C(Cc1ccccc1)CC(F)(F)F | ON=C(Cc1ccccc1)CC(F)(F)F + O | -53 |
| 2-furyl | O=C(Cc1ccco1)CC(F)(F)F | ON=C(Cc1ccco1)CC(F)(F)F + O | -52 |
| amino | NCC(=O)CC(F)(F)F | NCC(CC(F)(F)F)=NO + O | -50 |
| ethyl | CCCC(=O)CC(F)(F)F | CCCC(CC(F)(F)F)=NO + O | -50 |
| acetoxy | CC(=O)OCC(=O)CC(F)(F)F | CC(=O)OCC(CC(F)(F)F)=NO + O | -48 |